**Calculated conformers (isolated molecules, atoms numbered as in the SMILES, hydrogens last, ±0.4 kJ/mol)**

CS(=O)(=O)c1ccc2cc(O)oc2c1:

| conformer | shape | relative energy (kJ/mol) |
| --- | --- | --- |
| 1 | C1-S2-C5-C6 88°; C9-C10-O11-H21 178° | 0.00 |
| 2 | C1-S2-C5-C6 -89°; C9-C10-O11-H21 0° | 4.28 |

CS(=O)(=O)c1ccc2cc(S(C)(=O)=O)oc2c1:

| conformer | shape | relative energy (kJ/mol) |
| --- | --- | --- |
| 1 | C1-S2-C5-C6 -86°; C9-C10-S11-C12 -117° | 0.00 |
| 2 | C1-S2-C5-C6 88°; C9-C10-S11-C12 -116° | 1.62 |

CSc1cc2ccc(C(C)C)cc2o1:

| conformer | shape | relative energy (kJ/mol) |
| --- | --- | --- |
| 1 | C1-S2-C3-C4 126°; C7-C8-C9-C10 -113° | 0.00 |
| 2 | C1-S2-C3-C4 0°; C7-C8-C9-C10 64° | 1.34 |
| 3 | C1-S2-C3-C4 -179°; C7-C8-C9-C10 62° | 5.59 |
| 4 | C1-S2-C3-C4 180°; C7-C8-C9-C10 118° | 5.68 |

CSc1cc2ccc(C(F)(F)F)cc2o1:

| conformer | shape | relative energy (kJ/mol) |
| --- | --- | --- |
| 1 | C1-S2-C3-C4 1°; C7-C8-C9-F10 60° | 0.00 |
| 2 | C1-S2-C3-C4 1°; C7-C8-C9-F10 83° | 0.21 |
| 3 | C1-S2-C3-C4 180°; C7-C8-C9-F10 -33° | 3.92 |

CSc1cc2ccc(C3CC3)cc2o1:

| conformer | shape | relative energy (kJ/mol) |
| --- | --- | --- |
| 1 | C1-S2-C3-C4 -1°; C7-C8-C9-C10 35° | 0.00 |
| 2 | C1-S2-C3-C4 126°; C7-C8-C9-C10 -132° | 1.44 |
| 3 | C1-S2-C3-C4 126°; C7-C8-C9-C10 125° | 1.67 |

CSc1cc2ccc(CN)cc2o1:

| conformer | shape | relative energy (kJ/mol) |
| --- | --- | --- |
| 1 | C1-S2-C3-C4 122°; C7-C8-C9-N10 80°; C8-C9-N10-H22 -59° | 0.00 |
| 2 | C1-S2-C3-C4 -122°; C7-C8-C9-N10 46°; C8-C9-N10-H22 -177° | 0.33 |
| 3 | C1-S2-C3-C4 1°; C7-C8-C9-N10 -147°; C8-C9-N10-H22 67° | 1.27 |
| 4 | C1-S2-C3-C4 2°; C7-C8-C9-N10 89°; C8-C9-N10-H22 58° | 1.38 |
| 5 | C1-S2-C3-C4 179°; C7-C8-C9-N10 89°; C8-C9-N10-H22 -57° | 5.60 |